Proton affinities, computed (gas phase, 298.15 K, ±0.02 eV)

**N#C[SiH2]CC(=O)O**

ion formed: atom | proton affinity (eV)
[NH+]#C[SiH2]CC(=O)O: N | 8.350
N#C[SiH2]CC(O)=[OH+]: O | 8.277

**N#C[SiH2]CCN**

N#C[SiH2]CC[NH3+]: N | 9.402

**N#C[SiH2]CCO**

[NH+]#C[SiH2]CCO: N | 8.541
N#C[SiH2]CC[OH2+]: O | 8.228

**N#Cc1ccc(C[SiH2]Cc2ccccc2)cc1**

[NH+]#Cc1ccc(C[SiH2]Cc2ccccc2)cc1: N | 8.736

**N#Cc1ccc(C[SiH2]F)cc1**

[NH+]#Cc1ccc(C[SiH2]F)cc1: N | 8.547

**N#Cc1ccc([SiH2]CCO)cc1**

[NH+]#Cc1ccc([SiH2]CCO)cc1: N | 8.602
N#Cc1ccc([SiH2]CC[OH2+])cc1: O | 8.282